## Computed isomers of C8H9N3O5 (gas phase, 298.15 K, ±0.7 kcal/mol)

isomer: relative enthalpy (kcal/mol)
N[C@@](O)(C[N+](=O)[O-])c1ccc([N+](=O)[O-])cc1: 85.8
CCC(=O)NC(=O)c1nc(OCC=O)no1: 0.0